Distorted molecules, computed positions (Å) and forces (eV/Å, ±0.009). Atoms in the order of the SMILES, hydrogens last

# C=CO[C@@H](C=C)/C=C\c1ccncc1

Energy above the relaxed shape: 2.972 eV

27
positions, forces
C 1.468 1.722 -1.771 -0.027 0.002 -0.017
C 2.524 1.608 -0.966 0.023 0.000 0.015
O 2.655 0.857 0.158 -0.021 -0.028 0.009
C 1.527 0.061 0.533 0.031 0.021 0.005
C 2.071 -1.012 1.434 -0.007 0.015 -0.038
C 1.479 -1.451 2.542 0.001 -0.032 0.030
C 0.497 0.931 1.187 0.012 -0.004 0.011
C -0.822 0.930 0.968 -0.141 0.170 -0.011
C -1.558 0.056 0.042 0.714 1.273 1.008
C -2.623 0.575 -0.697 -0.099 0.204 -0.020
C -3.296 -0.245 -1.590 -1.783 1.776 -0.922
N -2.999 -1.533 -1.787 -4.005 3.762 -2.334
C -2.063 -1.718 -1.015 2.939 -15.269 -2.579
C -1.257 -1.294 -0.145 3.027 5.162 4.465
H 1.563 2.355 -2.638 -0.006 0.000 0.002
H 0.525 1.225 -1.607 0.013 0.010 -0.002
H 3.445 2.139 -1.158 0.000 0.007 -0.003
H 1.124 -0.406 -0.370 0.013 -0.011 -0.023
H 3.004 -1.445 1.097 0.003 -0.004 0.000
H 1.916 -2.251 3.121 -0.010 0.013 -0.009
H 0.549 -1.026 2.895 -0.009 0.009 0.007
H 0.909 1.653 1.883 -0.002 -0.012 -0.005
H -1.420 1.678 1.476 0.015 0.027 0.027
H -2.913 1.611 -0.585 -0.005 -0.034 -0.021
H -4.116 0.149 -2.178 -0.036 0.188 0.042
H -1.775 -3.079 -1.217 -0.346 3.141 0.752
H -0.481 -1.776 0.434 -0.291 -0.386 -0.384

Bond to hydrogen, length, relaxed length, force on H away from its neighbour:
C1–H15 1.078 1.078 -0.002
C1–H16 1.078 1.078 -0.016
C2–H17 1.080 1.080 0.004
C4–H18 1.094 1.094 0.019
C5–H19 1.082 1.082 0.004
C6–H20 1.080 1.080 -0.019
C6–H21 1.082 1.082 0.014
C7–H22 1.084 1.084 -0.012
C8–H23 1.084 1.084 0.023
C10–H24 1.082 1.082 -0.033
C11–H25 1.083 1.083 0.073
C13–H26 1.406 1.081 -3.220
C14–H27 1.082 1.082 -0.242

# C=C(C)/C=C\CN

Energy above the relaxed shape: 0.227 eV

18
positions, forces
C -0.633 -1.642 0.748 0.016 -0.032 0.037
C -1.162 -0.687 -0.027 0.012 0.022 -0.011
C -2.119 -1.011 -1.138 -0.017 -0.012 -0.015
C -0.880 0.743 0.172 0.024 -0.049 -0.008
C 0.304 1.310 0.443 0.292 0.202 -0.144
C 1.630 0.629 0.563 0.881 0.028 0.080
N 2.731 1.443 -0.040 -5.655 1.841 -1.564
H 0.011 -1.400 1.581 -0.014 -0.006 -0.020
H -0.863 -2.686 0.579 0.002 0.020 0.002
H -3.071 -0.503 -0.980 -0.002 0.000 0.003
H -1.730 -0.667 -2.097 0.003 -0.005 0.005
H -2.305 -2.081 -1.200 0.004 0.018 -0.001
H -1.733 1.404 0.049 -0.001 0.009 0.021
H 0.344 2.387 0.556 -0.025 0.017 0.002
H 1.889 0.522 1.619 -0.082 -0.056 0.024
H 1.573 -0.379 0.143 -0.024 0.016 0.015
H 2.512 1.516 -1.052 0.639 -0.026 1.030
H 3.574 1.072 0.092 3.945 -1.987 0.546

Bond to hydrogen, length, relaxed length, force on H away from its neighbour:
C1–H8 1.080 1.080 -0.025
C1–H9 1.082 1.082 -0.020
C3–H10 1.091 1.091 0.002
C3–H11 1.091 1.091 -0.005
C3–H12 1.088 1.088 -0.018
C4–H13 1.086 1.086 0.004
C5–H14 1.084 1.084 0.016
C6–H15 1.093 1.093 0.009
C6–H16 1.093 1.093 -0.019
N7–H17 1.038 1.012 -1.141
N7–H18 0.930 1.010 4.444